**Conformers, calculated (isolated molecules, atoms numbered as in the SMILES, hydrogens last, machine-learned potential, ±0.4 kJ/mol)**

**C=Cc1occ(C[C@H](O)Cl)c1N**

conformer	shape	ΔE (kJ/mol)
1	C1-C2-C3-O4 -1°; C5-C6-C7-C8 -88°; C6-C7-C8-O9 53°; C7-C8-O9-H20 -47°; C6-C11-N12-H21 -177°	0.0
2	C1-C2-C3-O4 -160°; C5-C6-C7-C8 -87°; C6-C7-C8-O9 53°; C7-C8-O9-H20 -47°; C6-C11-N12-H21 -41°	2.5
3	C1-C2-C3-O4 2°; C5-C6-C7-C8 156°; C6-C7-C8-O9 72°; C7-C8-O9-H20 -54°; C6-C11-N12-H21 -155°	3.0
4	C1-C2-C3-O4 -1°; C5-C6-C7-C8 -101°; C6-C7-C8-O9 -66°; C7-C8-O9-H20 176°; C6-C11-N12-H21 -173°; hydrogen bond N12-H···O9 2.18 Å	3.1

**C[C@H](c1cnsc1OC(F)(F)F)c1nnncc1C#C[Si](C)(C)C**

conformer	shape	ΔE (kJ/mol)
1	C1-C2-C3-C4 -1°; S6-C7-O8-C9 -51°; C7-O8-C9-F10 -179°; C1-C2-C13-N14 -101°	0.0
2	C1-C2-C3-C4 103°; S6-C7-O8-C9 51°; C7-O8-C9-F10 177°; C1-C2-C13-N14 2°	1.4
3	C1-C2-C3-C4 102°; S6-C7-O8-C9 53°; C7-O8-C9-F10 176°; C1-C2-C13-N14 5°	1.6
4	C1-C2-C3-C4 4°; S6-C7-O8-C9 88°; C7-O8-C9-F10 57°; C1-C2-C13-N14 -102°	1.7

**C#Cc1cccc(COc2cc3nc(C)sc3cc2Cl)c1**

conformer	shape	ΔE (kJ/mol)
1	C6-C7-C8-O9 -33°; C7-C8-O9-C10 -71°; C8-O9-C10-C11 -5°	0.0
2	C6-C7-C8-O9 151°; C7-C8-O9-C10 -72°; C8-O9-C10-C11 -3°	0.4
3	C6-C7-C8-O9 -35°; C7-C8-O9-C10 176°; C8-O9-C10-C11 4°	1.7
4	C6-C7-C8-O9 175°; C7-C8-O9-C10 -180°; C8-O9-C10-C11 0°	1.8

**CN(/C=C\c1ccc(Cl)cc1)CCCl**

conformer	shape	ΔE (kJ/mol)
1	C1-N2-C3-C4 -62°; C3-C4-C5-C6 163°; C1-N2-C12-C13 156°; N2-C12-C13-Cl14 178°	0.0
2	C1-N2-C3-C4 -19°; C3-C4-C5-C6 -42°; C1-N2-C12-C13 89°; N2-C12-C13-Cl14 -179°	0.7
3	C1-N2-C3-C4 173°; C3-C4-C5-C6 -136°; C1-N2-C12-C13 -86°; N2-C12-C13-Cl14 177°	1.5
4	C1-N2-C3-C4 173°; C3-C4-C5-C6 154°; C1-N2-C12-C13 71°; N2-C12-C13-Cl14 180°	1.5
5	C1-N2-C3-C4 179°; C3-C4-C5-C6 147°; C1-N2-C12-C13 79°; N2-C12-C13-Cl14 -179°	1.5

**SC/C=C/c1ccccc1**

conformer	shape	ΔE (kJ/mol)
1	H11-S1-C2-C3 57°; S1-C2-C3-C4 -117°; C3-C4-C5-C6 -15°	0.0
2	H11-S1-C2-C3 65°; S1-C2-C3-C4 117°; C3-C4-C5-C6 -162°	5.0
3	H11-S1-C2-C3 161°; S1-C2-C3-C4 112°; C3-C4-C5-C6 -169°	5.2
4	H11-S1-C2-C3 -162°; S1-C2-C3-C4 -113°; C3-C4-C5-C6 9°	5.2
5	H11-S1-C2-C3 65°; S1-C2-C3-C4 2°; C3-C4-C5-C6 16°	5.6

**SC/C=C\c1ccccc1**

conformer	shape	ΔE (kJ/mol)
1	H11-S1-C2-C3 51°; S1-C2-C3-C4 -111°; C3-C4-C5-C6 -143°	0.0
2	H11-S1-C2-C3 -167°; S1-C2-C3-C4 -104°; C3-C4-C5-C6 -143°	1.3
3	H11-S1-C2-C3 -55°; S1-C2-C3-C4 -103°; C3-C4-C5-C6 42°	1.7